## Computed conformers (isolated molecules, atoms numbered as in the SMILES, hydrogens last, ±0.4 kJ/mol)

### C=C[C@@H](OC(=O)CO)SC

| conformer | shape | relative energy (kJ/mol) |
| --- | --- | --- |
| 1 | C1-C2-C3-O4 -4°; C2-C3-O4-C5 -151°; C3-O4-C5-O6 5°; O4-C5-C7-O8 -176°; C5-C7-O8-H17 -6°; hydrogen bond O8-H···O6 2.09 Å | 0.00 |
| 2 | C1-C2-C3-O4 -7°; C2-C3-O4-C5 -93°; C3-O4-C5-O6 0°; O4-C5-C7-O8 -179°; C5-C7-O8-H17 -1°; hydrogen bond O8-H···O6 2.09 Å | 2.58 |
| 3 | C1-C2-C3-O4 -5°; C2-C3-O4-C5 -135°; C3-O4-C5-O6 0°; O4-C5-C7-O8 179°; C5-C7-O8-H17 3°; hydrogen bond O8-H···O6 2.08 Å | 2.84 |
| 4 | C1-C2-C3-O4 124°; C2-C3-O4-C5 -133°; C3-O4-C5-O6 0°; O4-C5-C7-O8 179°; C5-C7-O8-H17 2°; hydrogen bond O8-H···O6 2.08 Å | 4.25 |
| 5 | C1-C2-C3-O4 132°; C2-C3-O4-C5 -147°; C3-O4-C5-O6 4°; O4-C5-C7-O8 -175°; C5-C7-O8-H17 -7°; hydrogen bond O8-H···O6 2.10 Å | 7.54 |

### C=C[C@@H](OC(=O)CO)[N+](=O)[O-]

| conformer | shape | relative energy (kJ/mol) |
| --- | --- | --- |
| 1 | C1-C2-C3-O4 2°; C2-C3-O4-C5 -168°; C3-O4-C5-O6 5°; O4-C5-C7-O8 -173°; C5-C7-O8-H18 -14°; hydrogen bond O8-H···O6 2.16 Å | 0.00 |
| 2 | C1-C2-C3-O4 134°; C2-C3-O4-C5 -171°; C3-O4-C5-O6 5°; O4-C5-C7-O8 -173°; C5-C7-O8-H18 -15°; hydrogen bond O8-H···O6 2.16 Å | 1.07 |
| 3 | C1-C2-C3-O4 8°; C2-C3-O4-C5 -165°; C3-O4-C5-O6 6°; O4-C5-C7-O8 -15°; C5-C7-O8-H18 58° | 7.99 |
| 4 | C1-C2-C3-O4 132°; C2-C3-O4-C5 -171°; C3-O4-C5-O6 3°; O4-C5-C7-O8 -25°; C5-C7-O8-H18 54° | 9.96 |